# Deprotonation enthalpies (calculated, gas phase, 298.15 K, ±2 kJ/mol)

## C#Cc1ccc(CCCc2ncsn2)nn1

| ion formed | atom | deprotonation enthalpy (kJ/mol) |
| --- | --- | --- |
| [C-]#Cc1ccc(CCCc2ncsn2)nn1 | C | 1513 |

## CC(CCCO)OC(=O)CCl

| ion formed | atom | deprotonation enthalpy (kJ/mol) |
| --- | --- | --- |
| CC(CCCO)OC(=O)[CH-]Cl | C | 1490 |
| CC(CCC[O-])OC(=O)CCl | O | 1523 |

## NCc1c[nH]c([N+](=O)[O-])n1

| ion formed | atom | deprotonation enthalpy (kJ/mol) |
| --- | --- | --- |
| NCc1c[n-]c([N+](=O)[O-])n1 | N | 1368 |
| [NH-]Cc1c[nH]c([N+](=O)[O-])n1 | N | 1594 |